Calculated reaction energies (isolated molecules, 298.15 K, ±0.8 kcal/mol)

reaction: type; heat of reaction (kcal/mol); Gibbs energy of reaction (kcal/mol); log10 K
CC(=O)OC1COC(=O)C1C(F)(F)F + O ⇌ CC(=O)O + O=C1OCC(O)C1C(F)(F)F: hydrolysis of the C(=O)-O bond; 2.5; 0.9; -0.6
CC(=O)OC1COC(=O)C1C(F)(F)F + ClCl ⇌ O=C(CCl)OC1COC(=O)C1C(F)(F)F + Cl: chlorination of a saturated carbon; -21.8; -20.6; 15.1